Bond lengths and angles, computed (gas phase, atoms numbered as in the SMILES, hydrogens last)

N[C@@H]1CCCC[C@@H]1/C=C\c1ccccc1:

bond	length (Å)
N1-C2	1.461
C2-C3	1.529
C3-C4	1.525
C4-C5	1.524
C5-C6	1.526
C6-C7	1.538
C7-C8	1.501
C8=C9	1.342
C9-C10	1.474
C10:C11	1.399
C11:C12	1.391
C12:C13	1.390
C13:C14	1.391
C14:C15	1.388
C7-C2	1.538
C15:C10	1.400

angle	value (degrees)
N1-C2-C3	114.3
N1-C2-C7	109.6
C3-C2-C7	111.7
C2-C3-C4	111.6
C3-C4-C5	110.8
C4-C5-C6	110.8
C5-C6-C7	113.2
C6-C7-C8	110.7
C6-C7-C2	109.5
C8-C7-C2	112.4
C7-C8-C9	127.6
C8-C9-C10	128.7
C9-C10-C11	123.3
C9-C10-C15	118.1

c1cc2cc3nccnc3cc2cn1:

bond	length (Å)
C1:C2	1.362
C2:C3	1.424
C3:C4	1.395
C4:C5	1.392
C5:N6	1.376
N6:C7	1.301
C7:C8	1.432
C8:N9	1.301
N9:C10	1.374
C10:C11	1.392
C11:C12	1.393
C12:C13	1.430
C13:N14	1.303
N14:C1	1.373
C12:C3	1.426
C10:C5	1.427

angle	value (degrees)
C2-C1-N14	124.1
C1-C2-C3	119.6
C2-C3-C4	123.5
C2-C3-C12	116.9
C4-C3-C12	119.6
C3-C4-C5	120.1
C4-C5-N6	118.8
C4-C5-C10	120.2
N6-C5-C10	121.0
C5-N6-C7	115.9
N6-C7-C8	123.0
C7-C8-N9	122.9
C8-N9-C10	115.9
N9-C10-C11	119.0

CN(C)[C@@H]1CO[C@@H](C(F)(F)F)C1:

bond	length (Å)
C1-N2	1.454
N2-C3	1.455
N2-C4	1.453
C4-C5	1.525
C5-O6	1.426
O6-C7	1.413
C7-C8	1.518
C8-F9	1.337
C8-F10	1.341
C8-F11	1.331
C7-C12	1.526
C12-C4	1.529

angle	value (degrees)
C1-N2-C3	109.2
C1-N2-C4	110.8
C3-N2-C4	110.4
N2-C4-C5	112.5
N2-C4-C12	112.9
C5-C4-C12	101.1
C4-C5-O6	106.2
C5-O6-C7	109.8
O6-C7-C8	108.1
O6-C7-C12	107.5
C8-C7-C12	112.6
C7-C8-F9	112.3
C7-C8-F10	110.1
C7-C8-F11	111.7

C#Cc1ccc2nc(F)[nH]c2c1:

bond	length (Å)
C1#C2	1.207
C2-C3	1.431
C3:C4	1.410
C4:C5	1.385
C5:C6	1.391
C6:N7	1.395
N7:C8	1.285
C8-F9	1.312
C8:N10	1.359
N10:C11	1.387
C11:C12	1.385
C12:C3	1.396
C11:C6	1.406

angle	value (degrees)
C1-C2-C3	179.8
C2-C3-C4	119.7
C2-C3-C12	119.5
C4-C3-C12	120.9
C3-C4-C5	121.7
C4-C5-C6	117.9
C5-C6-N7	129.4
C5-C6-C11	119.9
N7-C6-C11	110.7
C6-N7-C8	103.0
N7-C8-F9	125.2
N7-C8-N10	116.5
F9-C8-N10	118.3
C8-N10-C11	105.2

CS(=O)(=O)C1=C[C@@H](c2cccs2)C1:

bond	length (Å)
C1-S2	1.765
S2=O3	1.433
S2=O4	1.432
S2-C5	1.745
C5=C6	1.339
C6-C7	1.520
C7-C8	1.489
C8:C9	1.367
C9:C10	1.423
C10:C11	1.364
C11:S12	1.713
C7-C13	1.577
C13-C5	1.513
S12:C8	1.725

angle	value (degrees)
C1-S2-O3	107.9
C1-S2-O4	108.3
C1-S2-C5	102.9
O3-S2-O4	120.8
O3-S2-C5	107.8
O4-S2-C5	107.8
S2-C5-C6	130.7
S2-C5-C13	133.5
C6-C5-C13	95.7
C5-C6-C7	93.3
C6-C7-C8	116.9
C6-C7-C13	86.2
C8-C7-C13	116.9
C7-C8-C9	128.2